Bond dissociation enthalpies (computed, gas phase, 298.15 K, some bonds left out, machine-learned potential, ±3 kJ/mol)

COC(=O)N1CCN(C(=O)O)CC1:

bond,radicals formed,bond dissociation enthalpy (kJ/mol)
C-O,[CH3] + [O]C(=O)N1CCN(C(=O)O)CC1,359.5
C-H,COC(=O)N1[CH]CN(C(=O)O)CC1 + [H],395.5
C-H,COC(=O)N1C[CH]N(C(=O)O)CC1 + [H],396.5
C-N,COC(=O)N1CC[N]CC1 + O=[C]O,405.6
C-N,CO[C]=O + O=C(O)N1CC[N]CC1,406.3
C-O,C[O] + O=[C]N1CCN(C(=O)O)CC1,411.5
C-H,[CH2]OC(=O)N1CCN(C(=O)O)CC1 + [H],416.1
C-O,COC(=O)N1CCN([C]=O)CC1 + [OH],452.1
O-H,COC(=O)N1CCN(C([O])=O)CC1 + [H],453.9

CSc1cnc(C#N)nc1:

bond,radicals formed,bond dissociation enthalpy (kJ/mol)
C-S,[CH3] + N#Cc1ncc([S])cn1,292.7
C-S,C[S] + N#Cc1nc[c]cn1,370.7
C-H,[CH2]Sc1cnc(C#N)nc1 + [H],398.6
C-H,CSc1[c]nc(C#N)nc1 + [H],446.8
C-C,CSc1cn[c]nc1 + [C]#N,528.0

ON=Cc1cn[nH]c1:

bond,radicals formed,bond dissociation enthalpy (kJ/mol)
N-O,[OH] + [N]=Cc1cn[nH]c1,268.2
O-H,[O]N=Cc1cn[nH]c1 + [H],350.8
N-H,ON=CC1=C[N]N=C1 + [H],434.4
C-H,ON=[C]c1cn[nH]c1 + [H],442.5
C-H,ON=Cc1[c]n[nH]c1 + [H],492.1
C-H,ON=Cc1[c][nH]nc1 + [H],503.7
C-C,[CH]=NO + [c]1cn[nH]c1,505.6

NCc1cc(Cc2ccccc2)oc1C(F)(F)F:

bond,radicals formed,bond dissociation enthalpy (kJ/mol)
C-N,[NH2] + [CH2]c1cc(Cc2ccccc2)oc1C(F)(F)F,308.7
C-H,NCc1cc([CH]c2ccccc2)oc1C(F)(F)F + [H],336.7
C-H,N[CH]c1cc(Cc2ccccc2)oc1C(F)(F)F + [H],339.6
C-C,[CH2]c1cc(CN)c(C(F)(F)F)o1 + [c]1ccccc1,369.3
C-C,NCc1c[c]oc1C(F)(F)F + [CH2]c1ccccc1,422.7
N-H,[NH]Cc1cc(Cc2ccccc2)oc1C(F)(F)F + [H],423.1
C-C,[CH2]N + FC(F)(F)c1[c]cc(Cc2ccccc2)o1,430.5
C-H,NCc1cc(Cc2c[c]ccc2)oc1C(F)(F)F + [H],472.0
C-H,NCc1cc(Cc2[c]cccc2)oc1C(F)(F)F + [H],472.5
C-H,NCc1cc(Cc2cc[c]cc2)oc1C(F)(F)F + [H],472.9
C-C,NCc1[c]oc(Cc2ccccc2)c1 + F[C](F)F,484.0
C-F,NCc1cc(Cc2ccccc2)oc1[C](F)F + [F],493.7
C-H,NCc1[c]c(Cc2ccccc2)oc1C(F)(F)F + [H],505.1

C#Cc1cccc(NCS(C)(=O)=O)c1:

bond,radicals formed,bond dissociation enthalpy (kJ/mol)
C-S,C#Cc1cccc(N[CH2])c1 + C[S](=O)=O,265.3
C-S,C#Cc1cccc(NC[S](=O)=O)c1 + [CH3],287.1
C-N,C#Cc1cccc([NH])c1 + [CH2]S(C)(=O)=O,322.2
C-H,C#Cc1cccc(N[CH]S(C)(=O)=O)c1 + [H],368.2
N-H,C#Cc1cccc([N]CS(C)(=O)=O)c1 + [H],374.8
C-N,C#Cc1c[c]ccc1 + CS(=O)(=O)C[NH],426.5
C-H,C#Cc1cccc(NCS([CH2])(=O)=O)c1 + [H],436.2
C-H,C#Cc1cc[c]c(NCS(C)(=O)=O)c1 + [H],470.8
C-H,C#Cc1c[c]cc(NCS(C)(=O)=O)c1 + [H],473.0
C-H,C#Cc1[c]c(NCS(C)(=O)=O)ccc1 + [H],473.7
C-H,C#Cc1[c]ccc(NCS(C)(=O)=O)c1 + [H],481.5
C-H,[C]#Cc1cccc(NCS(C)(=O)=O)c1 + [H],548.3
C-C,[C]#C + CS(=O)(=O)CNc1c[c]ccc1,584.3

C[Si](C)(C)c1ccc(SC2(C(=O)NCSc3cnccn3)CO2)[nH]1:

bond,radicals formed,bond dissociation enthalpy (kJ/mol)
C-S,C[Si](C)(C)c1ccc([S])[nH]1 + O=C(NCSc1cnccn1)[C]1CO1,272.3
C-S,[CH2]NC(=O)C1(Sc2ccc([Si](C)(C)C)[nH]2)CO1 + [S]c1cnccn1,288.7
C-S,C[Si](C)(C)c1ccc(SC2(C(=O)NC[S])CO2)[nH]1 + [c]1cnccn1,364.9
C-H,C[Si](C)(C)c1ccc(SC2(C(=O)N[CH]Sc3cnccn3)CO2)[nH]1 + [H],379.0
C-Si,[CH3] + C[Si](C)c1ccc(SC2(C(=O)NCSc3cnccn3)CO2)[nH]1,381.5
C-C,C[Si](C)(C)c1ccc(S[C]2CO2)[nH]1 + O=[C]NCSc1cnccn1,389.9
N-H,C[Si](C)(C)C1=CC=C(SC2(C(=O)NCSc3cnccn3)CO2)[N]1 + [H],394.6
C-N,C[Si](C)(C)c1ccc(SC2(C([NH])=O)CO2)[nH]1 + [CH2]Sc1cnccn1,400.5
C-S,C[Si](C)(C)c1cc[c][nH]1 + O=C(NCSc1cnccn1)C1([S])CO1,416.5
C-H,[CH2][Si](C)(C)c1ccc(SC2(C(=O)NCSc3cnccn3)CO2)[nH]1 + [H],423.8
C-N,C[Si](C)(C)c1ccc(SC2([C]=O)CO2)[nH]1 + [NH]CSc1cnccn1,432.2
C-H,C[Si](C)(C)c1ccc(SC2(C(=O)NCSc3cnccn3)[CH]O2)[nH]1 + [H],437.7
C-H,C[Si](C)(C)c1ccc(SC2(C(=O)NCSc3[c]nccn3)CO2)[nH]1 + [H],449.0
N-H,C[Si](C)(C)c1ccc(SC2(C(=O)[N]CSc3cnccn3)CO2)[nH]1 + [H],451.5
C-H,C[Si](C)(C)c1ccc(SC2(C(=O)NCSc3cnc[c]n3)CO2)[nH]1 + [H],453.9
C-H,C[Si](C)(C)c1ccc(SC2(C(=O)NCSc3cn[c]cn3)CO2)[nH]1 + [H],456.6
C-Si,C[Si](C)C + O=C(NCSc1cnccn1)C1(Sc2cc[c][nH]2)CO1,472.0
C-H,C[Si](C)(C)c1[c]cc(SC2(C(=O)NCSc3cnccn3)CO2)[nH]1 + [H],494.0
C-H,C[Si](C)(C)c1c[c]c(SC2(C(=O)NCSc3cnccn3)CO2)[nH]1 + [H],499.3

CCOC1CNc2c(CC(F)c3cnncn3)coc2CC1Br:

bond,radicals formed,bond dissociation enthalpy (kJ/mol)
C-Br,CCOC1[CH]Cc2occ(CC(F)c3cnncn3)c2NC1 + [Br],297.4
C-C,[CH2]c1coc2c1NCC(OCC)C(Br)C2 + F[CH]c1cnncn1,302.5
C-H,CCOC1CNc2c(CC(F)c3cnncn3)coc2[CH]C1Br + [H],331.8
N-H,CCOC1C[N]c2c(CC(F)c3cnncn3)coc2CC1Br + [H],354.2
C-O,CC[O] + FC(Cc1coc2c1NC[CH]C(Br)C2)c1cnncn1,355.4
C-C,[CH3] + [CH2]OC1CNc2c(CC(F)c3cnncn3)coc2CC1Br,368.0
C-O,[CH2]C + [O]C1CNc2c(CC(F)c3cnncn3)coc2CC1Br,368.1
C-H,CCOC1CNc2c(C[C](F)c3cnncn3)coc2CC1Br + [H],376.6
C-H,CCOC1[CH]Nc2c(CC(F)c3cnncn3)coc2CC1Br + [H],389.9
C-H,CCOC1CNc2c([CH]C(F)c3cnncn3)coc2CC1Br + [H],391.7
C-H,C[CH]OC1CNc2c(CC(F)c3cnncn3)coc2CC1Br + [H],405.9
C-H,CCOC1CNc2c(CC(F)c3cnncn3)coc2C[C]1Br + [H],412.2
C-C,CCOC1CNc2c(C[CH]F)coc2CC1Br + [c]1cnncn1,427.7
C-H,[CH2]COC1CNc2c(CC(F)c3cnncn3)coc2CC1Br + [H],434.1
C-F,CCOC1CNc2c(C[CH]c3cnncn3)coc2CC1Br + [F],445.4
C-H,CCOC1CNc2c(CC(F)c3[c]nncn3)coc2CC1Br + [H],466.3
C-H,CCOC1CNc2c(CC(F)c3cnn[c]n3)coc2CC1Br + [H],467.9
C-C,CCOC1CNc2[c]coc2CC1Br + [CH2]C(F)c1cnncn1,481.0
C-H,CCOC1CNc2c(CC(F)c3cnncn3)[c]oc2CC1Br + [H],501.4

N#CCNC(=S)Nc1ccc([N+](=O)[O-])cc1:

bond,radicals formed,bond dissociation enthalpy (kJ/mol)
C-N,[CH2]C#N + [NH]C(=S)Nc1ccc([N+](=O)[O-])cc1,283.9
C-N,N#CCNC(=S)Nc1cc[c]cc1 + O=[N+][O-],304.1
C-N,N#CCN[C]=S + [NH]c1ccc([N+](=O)[O-])cc1,325.8
C-H,N#C[CH]NC(=S)Nc1ccc([N+](=O)[O-])cc1 + [H],356.6
C-N,N#CC[NH] + O=[N+]([O-])c1ccc(N[C]=S)cc1,371.0
N-H,N#CCNC(=S)[N]c1ccc([N+](=O)[O-])cc1 + [H],380.6
C-N,N#CCNC([NH])=S + O=[N+]([O-])c1cc[c]cc1,393.7
N-H,N#CC[N]C(=S)Nc1ccc([N+](=O)[O-])cc1 + [H],402.8
C-C,[C]#N + [CH2]NC(=S)Nc1ccc([N+](=O)[O-])cc1,457.1
C-H,N#CCNC(=S)Nc1[c]cc([N+](=O)[O-])cc1 + [H],465.5
C-H,N#CCNC(=S)Nc1c[c]c([N+](=O)[O-])cc1 + [H],484.7